# Enthalpies of isomers of C11H15NO2 (computed, gas phase, 298.15 K, machine-learned potential, ±1 kJ/mol)

isomer	relative enthalpy (kJ/mol)
O[C@H](c1ccccc1)[C@@H]1CNCOC1	0
O[C@H](c1ccccc1)[C@H]1CNCOC1	0